## Vibrations (computed, gas phase, harmonic)

### CC(C)CCCN=[N+]=[N-], C6H13N3

Harmonic vibrations (cm^-1): 27, 36, 92, 148, 164, 212, 234, 258, 298, 367, 412, 439, 494, 576, 675, 762, 838, 875, 892, 930, 969, 979, 1001, 1051, 1089, 1153, 1176, 1205, 1236, 1258, 1296, 1321, 1331, 1367, 1379, 1391, 1407, 1411, 1424, 1484, 1495, 1500, 1504, 1506, 1512, 1519, 2169, 3004, 3014, 3023, 3026, 3029, 3040, 3060, 3083, 3097, 3102, 3112, 3115, 3124
Zero-point energy: 506.6 kJ/mol
Entropy at 298.15 K (vibrations below 60 cm^-1 counted as 60): 422.7 J/(mol K)
Rotational constants (GHz): 3.026, 0.718, 0.667

### CC(=O)N[C@@]12C[C@@](CN)(CCc3cccnc3)O[C@@H]1CC[C@@H]2C=O, C18H25N3O3

Harmonic vibrations (cm^-1): 33, 40, 54, 65, 69, 81, 93, 104, 111, 122, 139, 158, 176, 194, 224, 236, 254, 263, 293, 309, 319, 333, 344, 362, 369, 399, 410, 418, 442, 454, 497, 526, 538, 566, 572, 617, 636, 646, 656, 726, 734, 743, 773, 794, 802, 812, 839, 866, 887, 911, 917, 931, 939, 945, 962, 967, 971, 992, 1002, 1006, 1020, 1032, 1044, 1045, 1054, 1064, 1067, 1072, 1086, 1101, 1120, 1123, 1138, 1144, 1162, 1185, 1207, 1216, 1217, 1232, 1244, 1257, 1272, 1281, 1290, 1294, 1303, 1316, 1338, 1346, 1360, 1364, 1367, 1375, 1377, 1384, 1399, 1407, 1427, 1441, 1457, 1477, 1482, 1484, 1492, 1496, 1498, 1507, 1514, 1515, 1534, 1622, 1642, 1656, 1730, 1759, 2986, 3005, 3010, 3040, 3043, 3044, 3045, 3048, 3066, 3073, 3081, 3098, 3104, 3115, 3122, 3128, 3134, 3143, 3159, 3172, 3182, 3209, 3504, 3589, 3644
Zero-point energy: 1097.1 kJ/mol
Entropy at 298.15 K (vibrations below 60 cm^-1 counted as 60): 655.0 J/(mol K)
Rotational constants (GHz): 0.314, 0.239, 0.179

### CC(=O)N[C@@]12C[C@@](CN)(CCc3cccnc3)O[C@@H]1CC[C@H]2C=O, C18H25N3O3

Harmonic vibrations (cm^-1): 28, 36, 42, 54, 61, 70, 85, 95, 103, 110, 116, 129, 138, 165, 196, 218, 236, 252, 269, 287, 296, 314, 330, 361, 382, 408, 416, 423, 454, 492, 533, 561, 568, 577, 598, 638, 649, 672, 682, 711, 730, 738, 780, 785, 795, 813, 834, 850, 857, 895, 914, 936, 947, 950, 960, 978, 987, 1011, 1015, 1015, 1024, 1042, 1044, 1052, 1061, 1062, 1067, 1078, 1092, 1111, 1123, 1128, 1151, 1156, 1166, 1201, 1210, 1215, 1232, 1240, 1249, 1252, 1272, 1283, 1296, 1314, 1315, 1318, 1335, 1338, 1348, 1360, 1365, 1377, 1381, 1392, 1405, 1410, 1424, 1442, 1460, 1481, 1481, 1488, 1491, 1497, 1498, 1507, 1512, 1515, 1566, 1620, 1642, 1655, 1728, 1753, 2957, 2968, 3023, 3047, 3058, 3065, 3067, 3067, 3073, 3076, 3078, 3080, 3112, 3123, 3130, 3137, 3144, 3147, 3153, 3168, 3173, 3201, 3508, 3577, 3596
Zero-point energy: 1097.6 kJ/mol
Entropy at 298.15 K (vibrations below 60 cm^-1 counted as 60): 671.8 J/(mol K)
Rotational constants (GHz): 0.399, 0.148, 0.121

### CC(=O)N[C@@]12C[C@@](CN)(CCc3cccnc3)O[C@H]1CC[C@@H]2C=O, C18H25N3O3

Harmonic vibrations (cm^-1): 22, 35, 53, 54, 59, 67, 83, 86, 106, 112, 136, 148, 166, 186, 202, 219, 237, 256, 271, 284, 320, 334, 345, 363, 382, 407, 427, 444, 466, 493, 500, 544, 569, 582, 605, 631, 636, 639, 671, 673, 683, 728, 743, 791, 806, 809, 841, 853, 882, 898, 907, 916, 948, 951, 960, 968, 981, 994, 1002, 1011, 1016, 1021, 1042, 1045, 1062, 1063, 1066, 1080, 1083, 1107, 1114, 1130, 1143, 1164, 1172, 1187, 1199, 1217, 1224, 1228, 1241, 1259, 1263, 1276, 1280, 1286, 1304, 1323, 1328, 1338, 1339, 1365, 1374, 1378, 1386, 1403, 1409, 1413, 1422, 1431, 1456, 1485, 1487, 1488, 1494, 1495, 1498, 1511, 1516, 1518, 1535, 1621, 1641, 1664, 1730, 1769, 2942, 2979, 2994, 3040, 3048, 3052, 3053, 3071, 3080, 3081, 3088, 3099, 3101, 3121, 3132, 3135, 3137, 3143, 3151, 3174, 3185, 3206, 3513, 3595, 3598
Zero-point energy: 1096.3 kJ/mol
Entropy at 298.15 K (vibrations below 60 cm^-1 counted as 60): 665.0 J/(mol K)
Rotational constants (GHz): 0.325, 0.213, 0.184

### C=C/C=N/C(=O)CCOC, C7H11NO2

Harmonic vibrations (cm^-1): 27, 50, 78, 110, 141, 162, 172, 230, 259, 311, 350, 375, 486, 558, 597, 646, 702, 846, 876, 948, 961, 992, 1002, 1029, 1043, 1080, 1168, 1183, 1202, 1216, 1233, 1274, 1282, 1307, 1360, 1370, 1423, 1458, 1462, 1481, 1500, 1512, 1529, 1651, 1694, 1770, 2993, 3000, 3035, 3053, 3064, 3067, 3136, 3142, 3151, 3190, 3250
Zero-point energy: 455.7 kJ/mol
Entropy at 298.15 K (vibrations below 60 cm^-1 counted as 60): 442.5 J/(mol K)
Rotational constants (GHz): 1.557, 0.920, 0.656

### C=C/C=N\C(=O)CCOC, C7H11NO2

Harmonic vibrations (cm^-1): 41, 46, 82, 114, 143, 152, 200, 240, 275, 319, 342, 415, 501, 554, 615, 689, 716, 794, 873, 940, 958, 974, 992, 1018, 1042, 1082, 1169, 1182, 1200, 1207, 1228, 1270, 1281, 1321, 1362, 1388, 1423, 1458, 1465, 1481, 1498, 1511, 1530, 1654, 1700, 1762, 2993, 2999, 3034, 3054, 3063, 3102, 3133, 3141, 3147, 3209, 3246
Zero-point energy: 456.5 kJ/mol
Entropy at 298.15 K (vibrations below 60 cm^-1 counted as 60): 437.6 J/(mol K)
Rotational constants (GHz): 1.444, 1.232, 0.789